Calculated effects of one substituent (gas phase, 298.15 K, ±0.5 kcal/mol):

Bond dissociation enthalpy

| substituent | molecule | product | bond dissociation enthalpy (kcal/mol) |
| --- | --- | --- | --- |
| aminomethyl | CC(CN)CS(C)(=O)=O | [CH3] + CS(=O)(=O)C[CH]CN | 87.4 |
| methoxycarbonyl | COC(=O)C(C)CS(C)(=O)=O | COC(=O)[CH]CS(C)(=O)=O + [CH3] | 82.8 |
| H | CCCS(C)(=O)=O | [CH3] + [CH2]CS(C)(=O)=O | 88.9 |
| hydroxymethyl | CC(CO)CS(C)(=O)=O | [CH3] + CS(=O)(=O)C[CH]CO | 87.4 |
| phenyl | CC(CS(C)(=O)=O)c1ccccc1 | [CH3] + CS(=O)(=O)C[CH]c1ccccc1 | 77.0 |
| cyano | CC(C#N)CS(C)(=O)=O | [CH3] + CS(=O)(=O)C[CH]C#N | 81.9 |
| methylsulfonyloxy | CC(CS(C)(=O)=O)OS(C)(=O)=O | [CH3] + CS(=O)(=O)C[CH]OS(C)(=O)=O | 90.3 |
| carbamoyl | CC(CS(C)(=O)=O)C(N)=O | [CH3] + CS(=O)(=O)C[CH]C(N)=O | 83.5 |
| vinyl | C=CC(C)CS(C)(=O)=O | C=C[CH]CS(C)(=O)=O + [CH3] | 73.6 |
| chloro | CC(Cl)CS(C)(=O)=O | [CH3] + CS(=O)(=O)C[CH]Cl | 87.3 |
| benzyl | CC(Cc1ccccc1)CS(C)(=O)=O | [CH3] + CS(=O)(=O)C[CH]Cc1ccccc1 | 86.6 |
| amino | CC(N)CS(C)(=O)=O | [CH3] + CS(=O)(=O)C[CH]N | 79.9 |
| acetamido | CC(=O)NC(C)CS(C)(=O)=O | CC(=O)N[CH]CS(C)(=O)=O + [CH3] | 81.0 |
| methoxy | COC(C)CS(C)(=O)=O | CO[CH]CS(C)(=O)=O + [CH3] | 85.1 |
| methylthio | CSC(C)CS(C)(=O)=O | CS[CH]CS(C)(=O)=O + [CH3] | 79.8 |
| dimethylamino | CC(CS(C)(=O)=O)N(C)C | [CH3] + CN(C)[CH]CS(C)(=O)=O | 79.6 |
| mercapto | CC(S)CS(C)(=O)=O | [CH3] + CS(=O)(=O)C[CH]S | 82.0 |
| hydroxy | CC(O)CS(C)(=O)=O | [CH3] + CS(=O)(=O)C[CH]O | 84.7 |
| nitro | CC(CS(C)(=O)=O)[N+](=O)[O-] | [CH3] + CS(=O)(=O)C[CH][N+](=O)[O-] | 87.6 |
| fluoro | CC(F)CS(C)(=O)=O | [CH3] + CS(=O)(=O)C[CH]F | 92.0 |
| ethyl | CCC(C)CS(C)(=O)=O | CC[CH]CS(C)(=O)=O + [CH3] | 85.8 |
| methyl | CC(C)CS(C)(=O)=O | [CH3] + C[CH]CS(C)(=O)=O | 86.1 |
| carboxy | CC(CS(C)(=O)=O)C(=O)O | [CH3] + CS(=O)(=O)C[CH]C(=O)O | 82.6 |
| acetoxy | CC(=O)OC(C)CS(C)(=O)=O | CC(=O)O[CH]CS(C)(=O)=O + [CH3] | 89.8 |
| tert-butyl | CC(CS(C)(=O)=O)C(C)(C)C | [CH3] + CC(C)(C)[CH]CS(C)(=O)=O | 84.6 |
| formyl | CC(C=O)CS(C)(=O)=O | [CH3] + CS(=O)(=O)C[CH]C=O | 79.6 |
| trifluoromethyl | CC(CS(C)(=O)=O)C(F)(F)F | [CH3] + CS(=O)(=O)C[CH]C(F)(F)F | 90.6 |
| acetyl | CC(=O)C(C)CS(C)(=O)=O | CC(=O)[CH]CS(C)(=O)=O + [CH3] | 81.3 |
| methylsulfonyl | CC(CS(C)(=O)=O)S(C)(=O)=O | [CH3] + CS(=O)(=O)[CH]CS(C)(=O)=O | 88.7 |
| cyclopropyl | CC(CS(C)(=O)=O)C1CC1 | [CH3] + CS(=O)(=O)C[CH]C1CC1 | 84.5 |
| isopropyl | CC(C)C(C)CS(C)(=O)=O | CC(C)[CH]CS(C)(=O)=O + [CH3] | 85.7 |
| bromo | CC(Br)CS(C)(=O)=O | [CH3] + CS(=O)(=O)C[CH]Br | 87.7 |
| diazomethyl | CC(C=[N+]=[N-])CS(C)(=O)=O | [CH3] + CS(=O)(=O)C[CH]C=[N+]=[N-] | 62.5 |
| ethynyl | C#CC(C)CS(C)(=O)=O | C#C[CH]CS(C)(=O)=O + [CH3] | 77.1 |

Deprotonation enthalpy

| substituent | molecule | product | deprotonation enthalpy (kcal/mol) |
| --- | --- | --- | --- |
| carboxy | CP(C)CC(=O)C(O)C(=O)O | CP(C)CC(=O)[C-](O)C(=O)O | 329.3 |
| H | CP(C)CC(=O)CO | CP(C)CC(=O)[CH-]O | 356.7 |
| silyl | CP(C)CC(=O)C(O)[SiH3] | CP(C)CC(=O)[C-](O)[SiH3] | 344.9 |
| acetamido | CC(=O)NC(O)C(=O)CP(C)C | CC(=O)N[C-](O)C(=O)CP(C)C | 352.7 |
| propargyl | C#CCC(O)C(=O)CP(C)C | C#CC[C-](O)C(=O)CP(C)C | 354.7 |
| isopropyl | CC(C)C(O)C(=O)CP(C)C | CC(C)[C-](O)C(=O)CP(C)C | 358.8 |

Proton affinity

| substituent | molecule | product | proton affinity (kcal/mol) |
| --- | --- | --- | --- |
| fluoro | CP(C)(=O)CF | CP(C)(=[OH+])CF | 212.6 |
| mercapto | CP(C)(=O)CS | CP(C)(=[OH+])CS | 217.9 |
| cyano | CP(C)(=O)CC#N | CP(C)(=[OH+])CC#N | 208.3 |
| allyl | C=CCCP(C)(C)=O | C=CCCP(C)(C)=[OH+] | 226.1 |
| 4-methylphenyl | Cc1ccc(CP(C)(C)=O)cc1 | Cc1ccc(CP(C)(C)=[OH+])cc1 | 226.3 |
| trifluoromethoxy | CP(C)(=O)COC(F)(F)F | CP(C)(=[OH+])COC(F)(F)F | 211.6 |
| chloro | CP(C)(=O)CCl | CP(C)(=[OH+])CCl | 214.5 |
| formyl | CP(C)(=O)CC=O | CP(C)(=[OH+])CC=O | 220.2 |
| carboxymethyl | CP(C)(=O)CCC(=O)O | CP(C)(=[OH+])CCC(=O)O | 227.1 |
| 2-oxopropyl | CC(=O)CCP(C)(C)=O | CC(=O)CCP(C)(C)=[OH+] | 229.8 |
| 4-chlorophenyl | CP(C)(=O)Cc1ccc(Cl)cc1 | CP(C)(=[OH+])Cc1ccc(Cl)cc1 | 222.0 |
| dihydroxyboryl | CP(C)(=O)CB(O)O | CP(C)(=[OH+])CB(O)O | 220.7 |
| 4-methoxyphenyl | COc1ccc(CP(C)(C)=O)cc1 | COc1ccc(CP(C)(C)=[OH+])cc1 | 226.9 |
| phenoxy | CP(C)(=O)COc1ccccc1 | CP(C)(=[OH+])COc1ccccc1 | 219.7 |
| tert-butyl | CC(C)(C)CP(C)(C)=O | CC(C)(C)CP(C)(C)=[OH+] | 222.4 |
| trimethylsilyl | C[Si](C)(C)CP(C)(C)=O | C[Si](C)(C)CP(C)(C)=[OH+] | 225.7 |
| methoxymethyl | COCCP(C)(C)=O | COCCP(C)(C)=[OH+] | 228.9 |
| 2-hydroxyethyl | CP(C)(=O)CCCO | CP(C)(=[OH+])CCCO | 229.3 |
| methoxy | COCP(C)(C)=O | COCP(C)(C)=[OH+] | 221.2 |
| vinyl | C=CCP(C)(C)=O | C=CCP(C)(C)=[OH+] | 222.3 |
| cyclobutyl | CP(C)(=O)CC1CCC1 | CP(C)(=[OH+])CC1CCC1 | 223.4 |
| propargyl | C#CCCP(C)(C)=O | C#CCCP(C)(C)=[OH+] | 225.1 |
| 4-(trifluoromethyl)phenyl | CP(C)(=O)Cc1ccc(C(F)(F)F)cc1 | CP(C)(=[OH+])Cc1ccc(C(F)(F)F)cc1 | 219.6 |
| acetyl | CC(=O)CP(C)(C)=O | CC(=O)CP(C)(C)=[OH+] | 222.7 |
| 4-aminophenyl | CP(C)(=O)Cc1ccc(N)cc1 | CP(C)(=[OH+])Cc1ccc(N)cc1 | 228.6 |
| cyanomethyl | CP(C)(=O)CCC#N | CP(C)(=[OH+])CCC#N | 218.4 |
| silyl | CP(C)(=O)C[SiH3] | CP(C)(=[OH+])C[SiH3] | 221.0 |
| dimethylphosphino | CP(C)CP(C)(C)=O | CP(C)CP(C)(C)=[OH+] | 224.7 |
| carbamoyl | CP(C)(=O)CC(N)=O | CP(C)(=[OH+])CC(N)=O | 223.4 |
| cyclopropyl | CP(C)(=O)CC1CC1 | CP(C)(=[OH+])CC1CC1 | 224.1 |
| oxiranyl | CP(C)(=O)CC1CO1 | CP(C)(=[OH+])CC1CO1 | 225.1 |
| methylthio | CSCP(C)(C)=O | CSCP(C)(C)=[OH+] | 220.7 |
| dimethylamino | CN(C)CP(C)(C)=O | CN(C)CP(C)(C)=[OH+] | 226.0 |
| 2-furyl | CP(C)(=O)Cc1ccco1 | CP(C)(=[OH+])Cc1ccco1 | 224.3 |
| carboxy | CP(C)(=O)CC(=O)O | CP(C)(=[OH+])CC(=O)O | 219.9 |
| phenyl | CP(C)(=O)Cc1ccccc1 | CP(C)(=[OH+])Cc1ccccc1 | 224.9 |
| chloromethyl | CP(C)(=O)CCCl | CP(C)(=[OH+])CCCl | 221.2 |
| fluoromethyl | CP(C)(=O)CCF | CP(C)(=[OH+])CCF | 220.7 |
| methylsulfinyl | CS(=O)CP(C)(C)=O | CS(=O)CP(C)(C)=[OH+] | 224.8 |
| 4-nitrophenyl | CP(C)(=O)Cc1ccc([N+](=O)[O-])cc1 | CP(C)(=[OH+])Cc1ccc([N+](=O)[O-])cc1 | 216.9 |